**Reaction enthalpies from bond strengths (calculated, gas phase, 298.15 K, bond dissociation enthalpies in kJ/mol, ±2 kJ/mol)**

CCCOCC(=O)OC + hydrogen peroxide (OO) → CCCOCC(=O)O + methyl hydroperoxide (COO): ΔH -12.0 kJ/mol
  broken: C-O in CCCOCC(=O)OC 415.5, O-O in hydrogen peroxide (OO) 209.5
  formed: C-O in CCCOCC(=O)O 452.7, O-O in methyl hydroperoxide (COO) 184.3